**Computed vibrations (isolated molecules, harmonic)**

CC(=O)N[C@@H](O)Oc1nc[nH]n1, C5H8N4O3

Harmonic vibrations (cm^-1): 27, 42, 71, 82, 112, 183, 266, 322, 366, 384, 445, 527, 537, 544, 628, 632, 672, 706, 760, 767, 817, 859, 915, 960, 991, 1024, 1027, 1055, 1067, 1108, 1196, 1220, 1285, 1298, 1344, 1367, 1392, 1408, 1479, 1494, 1501, 1514, 1518, 1561, 1606, 1736, 3060, 3124, 3141, 3161, 3274, 3567, 3624, 3685
Zero-point energy: 96.4 kcal/mol
Entropy at 298.15 K (vibrations below 60 cm^-1 counted as 60): 440.9 J/(mol K)
Rotational constants (GHz): 1.820, 0.588, 0.508

CC(=O)N[C@@H](O)c1cc(C=O)ccc1CC(F)F, C12H13F2NO3

Harmonic vibrations (cm^-1): 35, 50, 59, 62, 73, 77, 96, 114, 126, 160, 169, 220, 247, 264, 300, 325, 343, 391, 422, 435, 444, 465, 537, 548, 555, 577, 590, 619, 650, 655, 719, 757, 807, 821, 851, 888, 935, 948, 992, 1001, 1014, 1025, 1039, 1064, 1076, 1104, 1118, 1149, 1154, 1182, 1211, 1237, 1260, 1274, 1286, 1317, 1322, 1350, 1394, 1400, 1406, 1412, 1437, 1438, 1466, 1482, 1484, 1497, 1539, 1555, 1628, 1661, 1726, 1756, 2942, 3013, 3057, 3068, 3104, 3136, 3137, 3164, 3169, 3203, 3208, 3650, 3727
Zero-point energy: 150.6 kcal/mol
Entropy at 298.15 K (vibrations below 60 cm^-1 counted as 60): 572.1 J/(mol K)
Rotational constants (GHz): 0.530, 0.283, 0.203

CC(=O)N[C@@H](O)c1ccc2c(C(=O)O)[nH]nc2c1, C11H11N3O4

Harmonic vibrations (cm^-1): 20, 37, 38, 62, 81, 109, 111, 121, 194, 214, 220, 246, 302, 362, 373, 386, 409, 436, 457, 515, 543, 572, 580, 605, 627, 641, 658, 662, 716, 723, 729, 773, 777, 794, 839, 850, 897, 948, 987, 992, 1011, 1062, 1070, 1087, 1110, 1159, 1170, 1178, 1222, 1240, 1270, 1274, 1294, 1331, 1376, 1388, 1406, 1420, 1436, 1455, 1481, 1481, 1496, 1530, 1543, 1566, 1601, 1687, 1725, 1787, 3048, 3060, 3148, 3150, 3197, 3203, 3219, 3629, 3652, 3736, 3771
Zero-point energy: 139.1 kcal/mol
Entropy at 298.15 K (vibrations below 60 cm^-1 counted as 60): 542.3 J/(mol K)
Rotational constants (GHz): 1.194, 0.170, 0.163

CC(=O)N[C@@H](O)c1cccc(O)c1O, C9H11NO4

Harmonic vibrations (cm^-1): 32, 39, 65, 79, 132, 163, 215, 246, 264, 317, 354, 364, 399, 414, 482, 491, 524, 548, 560, 613, 620, 631, 648, 668, 723, 736, 748, 798, 856, 903, 974, 977, 1001, 1022, 1064, 1071, 1094, 1104, 1178, 1220, 1236, 1271, 1278, 1293, 1310, 1384, 1406, 1410, 1418, 1445, 1481, 1495, 1532, 1537, 1550, 1657, 1681, 1719, 3062, 3062, 3148, 3152, 3183, 3201, 3215, 3604, 3650, 3682, 3778
Zero-point energy: 124.6 kcal/mol
Entropy at 298.15 K (vibrations below 60 cm^-1 counted as 60): 478.3 J/(mol K)
Rotational constants (GHz): 1.392, 0.393, 0.362